Bond strengths (calculated, gas phase, 298.15 K, machine-learned potential, ±2 kJ/mol):

O=[N+]([O-])C=CC1CO1:

{"bond": "C-N", "radicals_formed": "O=[N+][O-] + [CH]=CC1CO1", "bond_dissociation_enthalpy_kj_per_mol": 301}
{"bond": "C-H", "radicals_formed": "O=[N+]([O-])C=C[C]1CO1 + hydrogen atom, [H]", "bond_dissociation_enthalpy_kj_per_mol": 374}
{"bond": "C-H", "radicals_formed": "O=[N+]([O-])C=CC1[CH]O1 + hydrogen atom, [H]", "bond_dissociation_enthalpy_kj_per_mol": 438}
{"bond": "C-C", "radicals_formed": "[CH]=C[N+](=O)[O-] + [CH]1CO1", "bond_dissociation_enthalpy_kj_per_mol": 461}
{"bond": "C-H", "radicals_formed": "O=[N+]([O-])C=[C]C1CO1 + hydrogen atom, [H]", "bond_dissociation_enthalpy_kj_per_mol": 468}
{"bond": "C-H", "radicals_formed": "O=[N+]([O-])[C]=CC1CO1 + hydrogen atom, [H]", "bond_dissociation_enthalpy_kj_per_mol": 491}

N#CCC(Br)CCc1ccccc1:

{"bond": "C-Br", "radicals_formed": "N#CC[CH]CCc1ccccc1 + bromine atom, [Br]", "bond_dissociation_enthalpy_kj_per_mol": 296}
{"bond": "C-C", "radicals_formed": "[CH2]C(Br)CC#N + benzyl radical, [CH2]c1ccccc1", "bond_dissociation_enthalpy_kj_per_mol": 325}
{"bond": "C-C", "radicals_formed": "[CH2]C#N + Br[CH]CCc1ccccc1", "bond_dissociation_enthalpy_kj_per_mol": 344}
{"bond": "C-H", "radicals_formed": "N#CCC(Br)C[CH]c1ccccc1 + hydrogen atom, [H]", "bond_dissociation_enthalpy_kj_per_mol": 373}
{"bond": "C-H", "radicals_formed": "N#C[CH]C(Br)CCc1ccccc1 + hydrogen atom, [H]", "bond_dissociation_enthalpy_kj_per_mol": 386}
{"bond": "C-C", "radicals_formed": "N#CC[CH]Br + [CH2]Cc1ccccc1", "bond_dissociation_enthalpy_kj_per_mol": 388}
{"bond": "C-H", "radicals_formed": "N#CCC(Br)[CH]Cc1ccccc1 + hydrogen atom, [H]", "bond_dissociation_enthalpy_kj_per_mol": 405}
{"bond": "C-H", "radicals_formed": "N#CC[C](Br)CCc1ccccc1 + hydrogen atom, [H]", "bond_dissociation_enthalpy_kj_per_mol": 415}
{"bond": "C-C", "radicals_formed": "[CH2]CC(Br)CC#N + phenyl radical, [c]1ccccc1", "bond_dissociation_enthalpy_kj_per_mol": 436}
{"bond": "C-H", "radicals_formed": "N#CCC(Br)CCc1c[c]ccc1 + hydrogen atom, [H]", "bond_dissociation_enthalpy_kj_per_mol": 471}
{"bond": "C-H", "radicals_formed": "N#CCC(Br)CCc1[c]cccc1 + hydrogen atom, [H]", "bond_dissociation_enthalpy_kj_per_mol": 473}
{"bond": "C-H", "radicals_formed": "N#CCC(Br)CCc1cc[c]cc1 + hydrogen atom, [H]", "bond_dissociation_enthalpy_kj_per_mol": 473}
{"bond": "C-C", "radicals_formed": "[C]#N + [CH2]C(Br)CCc1ccccc1", "bond_dissociation_enthalpy_kj_per_mol": 492}

O=NOc1ccc(C(F)(F)F)cc1:

{"bond": "N-O", "radicals_formed": "[N]=O + [O]c1ccc(C(F)(F)F)cc1", "bond_dissociation_enthalpy_kj_per_mol": 90}
{"bond": "C-O", "radicals_formed": "[O]N=O + FC(F)(F)c1cc[c]cc1", "bond_dissociation_enthalpy_kj_per_mol": 305}
{"bond": "C-C", "radicals_formed": "O=NOc1cc[c]cc1 + F[C](F)F", "bond_dissociation_enthalpy_kj_per_mol": 464}
{"bond": "C-H", "radicals_formed": "O=NOc1c[c]c(C(F)(F)F)cc1 + hydrogen atom, [H]", "bond_dissociation_enthalpy_kj_per_mol": 478}
{"bond": "C-H", "radicals_formed": "O=NOc1[c]cc(C(F)(F)F)cc1 + hydrogen atom, [H]", "bond_dissociation_enthalpy_kj_per_mol": 479}
{"bond": "C-F", "radicals_formed": "O=NOc1ccc([C](F)F)cc1 + fluorine atom, [F]", "bond_dissociation_enthalpy_kj_per_mol": 499}

CC(=O)Nc1nc(C(C)(C)C)c[nH]1:

{"bond": "C-C", "radicals_formed": "C[C](C)c1c[nH]c(NC(C)=O)n1 + methyl radical, [CH3]", "bond_dissociation_enthalpy_kj_per_mol": 322}
{"bond": "C-N", "radicals_formed": "acetyl radical, C[C]=O + CC(C)(C)c1c[nH]c([NH])n1", "bond_dissociation_enthalpy_kj_per_mol": 337}
{"bond": "N-H", "radicals_formed": "CC(=O)NC1=NC(C(C)(C)C)=C[N]1 + hydrogen atom, [H]", "bond_dissociation_enthalpy_kj_per_mol": 371}
{"bond": "C-C", "radicals_formed": "methyl radical, [CH3] + CC(C)(C)c1c[nH]c(N[C]=O)n1", "bond_dissociation_enthalpy_kj_per_mol": 381}
{"bond": "N-H", "radicals_formed": "CC(=O)[N]c1nc(C(C)(C)C)c[nH]1 + hydrogen atom, [H]", "bond_dissociation_enthalpy_kj_per_mol": 383}
{"bond": "C-H", "radicals_formed": "[CH2]C(=O)Nc1nc(C(C)(C)C)c[nH]1 + hydrogen atom, [H]", "bond_dissociation_enthalpy_kj_per_mol": 408}
{"bond": "C-H", "radicals_formed": "[CH2]C(C)(C)c1c[nH]c(NC(C)=O)n1 + hydrogen atom, [H]", "bond_dissociation_enthalpy_kj_per_mol": 430}
{"bond": "C-C", "radicals_formed": "CC(=O)Nc1n[c]c[nH]1 + tert-butyl radical, C[C](C)C", "bond_dissociation_enthalpy_kj_per_mol": 449}
{"bond": "C-N", "radicals_formed": "CC([NH])=O + CC(C)(C)c1c[nH][c]n1", "bond_dissociation_enthalpy_kj_per_mol": 504}
{"bond": "C-H", "radicals_formed": "CC(=O)Nc1nc(C(C)(C)C)[c][nH]1 + hydrogen atom, [H]", "bond_dissociation_enthalpy_kj_per_mol": 504}

CS(=O)(=O)c1ccc(C#N)nn1:

{"bond": "C-S", "radicals_formed": "methyl radical, [CH3] + N#Cc1ccc([S](=O)=O)nn1", "bond_dissociation_enthalpy_kj_per_mol": 313}
{"bond": "C-S", "radicals_formed": "C[S](=O)=O + N#Cc1cc[c]nn1", "bond_dissociation_enthalpy_kj_per_mol": 317}
{"bond": "C-H", "radicals_formed": "[CH2]S(=O)(=O)c1ccc(C#N)nn1 + hydrogen atom, [H]", "bond_dissociation_enthalpy_kj_per_mol": 438}
{"bond": "C-H", "radicals_formed": "CS(=O)(=O)c1c[c]c(C#N)nn1 + hydrogen atom, [H]", "bond_dissociation_enthalpy_kj_per_mol": 475}
{"bond": "C-H", "radicals_formed": "CS(=O)(=O)c1[c]cc(C#N)nn1 + hydrogen atom, [H]", "bond_dissociation_enthalpy_kj_per_mol": 480}
{"bond": "C-C", "radicals_formed": "CS(=O)(=O)c1cc[c]nn1 + [C]#N", "bond_dissociation_enthalpy_kj_per_mol": 521}

CC(N)C(F)F:

{"bond": "C-C", "radicals_formed": "methyl radical, [CH3] + N[CH]C(F)F", "bond_dissociation_enthalpy_kj_per_mol": 352}
{"bond": "C-N", "radicals_formed": "C[CH]C(F)F + amino radical, [NH2]", "bond_dissociation_enthalpy_kj_per_mol": 368}
{"bond": "C-C", "radicals_formed": "C[CH]N + F[CH]F", "bond_dissociation_enthalpy_kj_per_mol": 374}
{"bond": "C-H", "radicals_formed": "C[C](N)C(F)F + hydrogen atom, [H]", "bond_dissociation_enthalpy_kj_per_mol": 383}
{"bond": "C-H", "radicals_formed": "CC(N)[C](F)F + hydrogen atom, [H]", "bond_dissociation_enthalpy_kj_per_mol": 425}
{"bond": "N-H", "radicals_formed": "CC([NH])C(F)F + hydrogen atom, [H]", "bond_dissociation_enthalpy_kj_per_mol": 429}
{"bond": "C-H", "radicals_formed": "[CH2]C(N)C(F)F + hydrogen atom, [H]", "bond_dissociation_enthalpy_kj_per_mol": 429}
{"bond": "C-F", "radicals_formed": "CC(N)[CH]F + fluorine atom, [F]", "bond_dissociation_enthalpy_kj_per_mol": 511}

CC(=O)Oc1cccc(C=CCCl)c1:

{"bond": "C-Cl", "radicals_formed": "[CH2]C=Cc1cccc(OC(C)=O)c1 + chlorine atom, [Cl]", "bond_dissociation_enthalpy_kj_per_mol": 273}
{"bond": "C-O", "radicals_formed": "acetyl radical, C[C]=O + [O]c1cccc(C=CCCl)c1", "bond_dissociation_enthalpy_kj_per_mol": 320}
{"bond": "C-H", "radicals_formed": "CC(=O)Oc1cccc(C=C[CH]Cl)c1 + hydrogen atom, [H]", "bond_dissociation_enthalpy_kj_per_mol": 335}
{"bond": "C-C", "radicals_formed": "methyl radical, [CH3] + O=[C]Oc1cccc(C=CCCl)c1", "bond_dissociation_enthalpy_kj_per_mol": 390}
{"bond": "C-H", "radicals_formed": "[CH2]C(=O)Oc1cccc(C=CCCl)c1 + hydrogen atom, [H]", "bond_dissociation_enthalpy_kj_per_mol": 412}
{"bond": "C-C", "radicals_formed": "[CH]=Cc1cccc(OC(C)=O)c1 + [CH2]Cl", "bond_dissociation_enthalpy_kj_per_mol": 417}
{"bond": "C-O", "radicals_formed": "CC([O])=O + ClCC=Cc1c[c]ccc1", "bond_dissociation_enthalpy_kj_per_mol": 419}
{"bond": "C-H", "radicals_formed": "CC(=O)Oc1cccc([C]=CCCl)c1 + hydrogen atom, [H]", "bond_dissociation_enthalpy_kj_per_mol": 438}
{"bond": "C-H", "radicals_formed": "CC(=O)Oc1cccc(C=[C]CCl)c1 + hydrogen atom, [H]", "bond_dissociation_enthalpy_kj_per_mol": 454}
{"bond": "C-H", "radicals_formed": "CC(=O)Oc1[c]c(C=CCCl)ccc1 + hydrogen atom, [H]", "bond_dissociation_enthalpy_kj_per_mol": 471}
{"bond": "C-H", "radicals_formed": "CC(=O)Oc1c[c]cc(C=CCCl)c1 + hydrogen atom, [H]", "bond_dissociation_enthalpy_kj_per_mol": 473}
{"bond": "C-H", "radicals_formed": "CC(=O)Oc1cc[c]c(C=CCCl)c1 + hydrogen atom, [H]", "bond_dissociation_enthalpy_kj_per_mol": 475}
{"bond": "C-H", "radicals_formed": "CC(=O)Oc1[c]ccc(C=CCCl)c1 + hydrogen atom, [H]", "bond_dissociation_enthalpy_kj_per_mol": 478}
{"bond": "C-C", "radicals_formed": "CC(=O)Oc1c[c]ccc1 + [CH]=CCCl", "bond_dissociation_enthalpy_kj_per_mol": 492}

N#Cc1ccc(C2COCO2)cc1:

{"bond": "C-H", "radicals_formed": "N#Cc1ccc([C]2COCO2)cc1 + hydrogen atom, [H]", "bond_dissociation_enthalpy_kj_per_mol": 339}
{"bond": "C-H", "radicals_formed": "N#Cc1ccc(C2CO[CH]O2)cc1 + hydrogen atom, [H]", "bond_dissociation_enthalpy_kj_per_mol": 392}
{"bond": "C-H", "radicals_formed": "N#Cc1ccc(C2[CH]OCO2)cc1 + hydrogen atom, [H]", "bond_dissociation_enthalpy_kj_per_mol": 404}
{"bond": "C-C", "radicals_formed": "N#Cc1cc[c]cc1 + [CH]1COCO1", "bond_dissociation_enthalpy_kj_per_mol": 418}
{"bond": "C-H", "radicals_formed": "N#Cc1c[c]c(C2COCO2)cc1 + hydrogen atom, [H]", "bond_dissociation_enthalpy_kj_per_mol": 474}
{"bond": "C-H", "radicals_formed": "N#Cc1[c]cc(C2COCO2)cc1 + hydrogen atom, [H]", "bond_dissociation_enthalpy_kj_per_mol": 479}
{"bond": "C-C", "radicals_formed": "[C]#N + [c]1ccc(C2COCO2)cc1", "bond_dissociation_enthalpy_kj_per_mol": 560}